**Geometry (calculated, gas phase, Å, at the energy minimum)**

23
C10H10O3
O -0.7351 -3.4452 0.6980
C -1.0880 -0.0500 -0.4614
C 0.2158 -4.2651 1.3515
H -0.2325 -5.2504 1.4123
H 1.5716 -2.1612 1.3819
H -0.3515 5.8363 -1.9401
O 1.2254 4.6490 -0.8338
C 0.1645 4.2050 -1.1988
H -1.8393 0.5308 -0.9776
C -0.3214 2.8313 -1.0044
H -1.2984 2.5972 -1.3998
C 0.4468 1.9409 -0.3600
H 2.0024 0.1977 0.8823
H 1.4112 2.2937 -0.0106
H 0.4281 -3.8970 2.3563
H 1.1441 -4.3208 0.7814
O -0.7434 4.9579 -1.8607
C -1.3434 -1.3756 -0.1856
H -2.2747 -1.8402 -0.4751
C 1.0607 -0.2427 0.5813
C 0.8198 -1.5846 0.8667
C 0.1258 0.5469 -0.0834
C -0.3884 -2.1539 0.4798

Structure: COc1ccc(/C=C/C(=O)O)cc1

28
C8H18OSi
Si -0.2157 -1.0996 -1.4727
C -0.5879 2.4810 1.6260
C -1.4903 0.1756 -1.9535
C 0.4711 1.5921 2.2021
H 0.9696 -0.4378 2.6817
H 1.8484 -1.9904 -2.5280
H -0.8568 2.1502 0.6224
H -0.2545 3.5152 1.5799
H -0.7053 0.0240 3.0520
C 0.1064 0.1381 2.3311
C 1.6647 2.0391 2.5949
H 2.4114 1.3634 2.9900
H -1.7480 -2.6775 -0.3576
H -0.2917 -3.5086 -0.9044
C -1.0287 -2.7504 -1.1734
H 0.6628 -1.5335 -3.7475
H 1.6155 -0.2914 -2.9406
C 1.1003 -1.2415 -2.7919
C 0.6157 -0.5196 0.1165
H -2.2186 0.3037 -1.1516
H 1.9199 3.0887 2.5410
H -2.0277 -0.1208 -2.8554
H -1.5566 -3.0980 -2.0627
H -1.0259 1.1444 -2.1451
O -0.3888 -0.4097 1.1211
H 1.1092 0.4482 -0.0455
H -1.4983 2.4315 2.2259
H 1.3996 -1.2165 0.4451

Structure: C=C(C)COC[Si](C)(C)C

42
C15H23BO3
H -0.9271 -1.5875 -4.3704
H 1.2732 1.3816 4.4670
C -2.2231 0.4897 0.4583
C -1.2658 0.7255 1.5951
H 0.1950 3.2822 3.2985
H -2.6877 -0.4910 0.5714
H -3.0280 1.2252 0.5189
H -0.8923 -1.3512 1.9781
H 0.7157 -0.9386 3.8011
C 0.2588 -0.1021 3.2898
H 3.4449 -0.7981 0.2338
H 2.6044 -1.2439 1.7398
H 3.5137 1.9835 -1.0494
O 1.2822 1.0422 -0.3611
C -0.9423 2.0280 1.9831
O 1.4507 -1.3710 0.0324
O 3.5684 1.4473 -0.2552
C 2.7108 -1.4662 0.6776
H -2.0241 -0.3084 -3.9042
C -1.5731 0.6039 -0.9267
H -0.2534 -2.5860 -1.3208
H -0.0360 0.7191 -3.0628
C -1.9743 -1.9639 -2.4780
C -0.5053 -0.4540 -1.2586
H 3.0472 -2.4940 0.5698
H -2.0692 -2.9861 -2.8411
H -1.6094 -2.1226 -0.3145
C -1.3082 -1.0314 -3.5153
H 2.4466 1.0032 1.3452
H 2.0898 2.5841 0.6187
H -1.1149 1.5913 -1.0191
C -0.6550 -0.3346 2.2638
B 0.8326 -0.2555 -0.4320
C 2.3396 1.5445 0.4094
H -2.9813 -1.6162 -2.2461
C -0.0352 2.2664 3.0074
C 0.5715 1.1989 3.6652
C -1.0791 -1.8781 -1.2350
H 0.7827 -0.8352 -2.9702
H -1.4105 2.8615 1.4740
C -0.1607 -0.3224 -2.7648
H -2.3717 0.5600 -1.6731

Structure: COB(OCO)C1(CCc2ccccc2)CCCC1

27
C10H15BO
C 2.1835 0.9731 -1.5371
O -0.0325 -0.3956 2.3220
C -1.4754 1.0162 -0.5300
H -2.7855 -0.1964 1.0234
H 0.6600 0.6225 3.9266
H 1.0911 1.1496 0.3027
H -0.0204 -1.4963 -0.1786
H -2.3578 1.2222 -1.1461
B -1.7887 -0.2368 0.3595
C 0.3064 -0.3767 3.6893
H -1.4328 1.8611 0.1693
H -1.2698 0.7583 -3.2372
H -0.5620 -0.6099 4.3126
C -0.9062 -1.5304 0.4551
C 0.8562 0.7354 -3.5242
H 0.7830 0.6123 -4.5958
C -0.3017 0.8165 -2.7557
H -1.4980 -2.4048 0.1674
H 1.0982 -1.0998 3.9056
C 2.1034 0.8147 -2.9175
H 0.2794 -2.4218 2.0637
H 3.1494 1.0335 -1.0547
H -1.3686 -1.9513 2.5270
C 1.0255 1.0488 -0.7735
H 3.0030 0.7546 -3.5135
C -0.5049 -1.6725 1.9120
C -0.2348 0.9736 -1.3724

Structure: COCCBCc1ccccc1

50
C18H26N4OS
H 0.5781 -0.0821 3.1307
C -3.7053 -4.2319 -1.6037
H 3.4422 3.5431 0.5139
C -4.0287 -5.2777 -2.6659
C 2.2829 6.7753 -0.3379
H -2.1567 -2.9170 -3.7268
C 1.4508 -0.0966 1.0993
H -3.9256 -4.1595 -4.5185
C 1.8935 5.6794 -0.0214
H 2.3425 -0.4800 1.6012
C -0.4379 -1.3934 0.2139
C 1.0394 -1.0720 -0.0277
H -1.6361 -4.7986 -1.4185
N 2.7154 5.7461 4.1540
H 3.0160 1.8232 2.2436
O 0.2468 4.3633 1.1174
N 2.1200 5.0011 3.1915
C 0.2616 -0.1043 2.0891
N -0.8023 -2.6839 -0.3322
C 1.4584 4.3390 0.4018
C -0.5398 -1.3534 1.7347
H -3.9245 -4.5537 -0.5868
H -0.0644 -2.2522 2.1331
H -3.6352 -6.2445 -2.3463
H -5.0966 -5.3980 -2.8403
H 0.4236 4.7968 1.9639
N 3.9874 5.8261 4.0862
C 1.7636 1.3022 0.5797
H -4.2705 -3.3148 -1.7972
H -1.0659 -0.5936 -0.2068
H -2.9403 -5.6069 -4.5374
H -1.1218 -4.3297 -3.6885
C -3.2732 -4.7835 -3.9086
S 4.5688 4.9618 2.7667
H -1.5691 -1.3266 2.0904
C -1.7322 -2.7114 -1.1949
C 2.1741 2.2536 1.6940
H 1.2117 -0.6567 -1.0215
H 2.5619 1.2450 -0.1672
C -2.2131 -3.9700 -1.8311
H 2.6050 7.7463 -0.6235
C 2.9942 4.5001 2.3489
H 1.2639 3.7462 -0.4911
C -2.0888 -3.9463 -3.3689
H 1.5972 -2.0064 0.0397
H 0.8739 1.6844 0.0714
H -0.3551 0.7830 1.9194
H 1.3576 2.3762 2.4053
C 2.5901 3.6407 1.1901
H -2.2374 -1.7881 -1.5173

Structure: C#C[C@H](O)[C@H](CC[C@H]1CC[C@H](/N=C/C2CCCC2)C1)c1nnns1